Computed deprotonation enthalpies (gas phase, 298.15 K, machine-learned potential, ±1.9 kJ/mol)

O=C(CCl)NO:

ion formed	atom	deprotonation enthalpy (kJ/mol)
O=C(CCl)[N-]O	N	1416
O=C(CCl)N[O-]	O	1459
O=C([CH-]Cl)NO	C	1488

CSCCC(C)CN:

ion formed	atom	deprotonation enthalpy (kJ/mol)
CSCCC(C)C[NH-]	N	1628

OCc1cnc[nH]1:

ion formed	atom	deprotonation enthalpy (kJ/mol)
OCc1cnc[n-]1	N	1434
[O-]Cc1cnc[nH]1	O	1509

CSCC(=O)C[N+](=O)[O-]:

ion formed	atom	deprotonation enthalpy (kJ/mol)
CSCC(=O)[CH-][N+](=O)[O-]	C	1375
CS[CH-]C(=O)C[N+](=O)[O-]	C	1427

C#Cc1nc(CN)co1:

ion formed	atom	deprotonation enthalpy (kJ/mol)
[C-]#Cc1nc(CN)co1	C	1509
C#Cc1nc(C[NH-])co1	N	1636

CC(=O)NCB(O)O:

ion formed	atom	deprotonation enthalpy (kJ/mol)
CC(=O)[N-]CB(O)O	N	1467
CC(=O)NCB([O-])O	O	1469
[CH2-]C(=O)NCB(O)O	C	1523